# Conformers (calculated, isolated molecules, atoms numbered as in the SMILES, hydrogens last, ±0.1 kcal/mol)

## CC(=O)N/C(C)=C\C(C)C

conformer,shape,ΔE (kcal/mol)
1,C1-C2-N4-C5 169°; C2-N4-C5-C6 -118°; C5-C7-C8-C9 -118°,0.00
2,C1-C2-N4-C5 -177°; C2-N4-C5-C6 -3°; C5-C7-C8-C9 -120°,0.14
3,C1-C2-N4-C5 -7°; C2-N4-C5-C6 -111°; C5-C7-C8-C9 -127°,1.29

## NCCOC(=O)CN

conformer,shape,ΔE (kcal/mol)
1,H9-N1-C2-C3 178°; N1-C2-C3-O4 64°; C2-C3-O4-C5 179°; C3-O4-C5-O6 -1°; O4-C5-C7-N8 179°,0.00
2,H9-N1-C2-C3 -55°; N1-C2-C3-O4 60°; C2-C3-O4-C5 85°; C3-O4-C5-O6 0°; O4-C5-C7-N8 179°,0.54
3,H9-N1-C2-C3 58°; N1-C2-C3-O4 57°; C2-C3-O4-C5 -94°; C3-O4-C5-O6 -7°; O4-C5-C7-N8 -179°,0.54
4,H9-N1-C2-C3 -75°; N1-C2-C3-O4 -180°; C2-C3-O4-C5 -84°; C3-O4-C5-O6 0°; O4-C5-C7-N8 -178°,0.83
5,H9-N1-C2-C3 177°; N1-C2-C3-O4 64°; C2-C3-O4-C5 178°; C3-O4-C5-O6 -2°; O4-C5-C7-N8 159°,1.16